## Bond strengths (computed, gas phase, 298.15 K, from a machine-learned potential, ±0.02 eV)

### Nc1ccc(C2C3C=CC=CC32)cc1

| bond | radicals formed | bond dissociation enthalpy (eV) |
| --- | --- | --- |
| C-N | [NH2] + [c]1ccc(C2C3C=CC=CC32)cc1 | 4.502 |
| C-C | Nc1cc[c]cc1 + [CH]1C2C=CC=CC12 | 4.931 |
| N-H | [NH]c1ccc(C2C3C=CC=CC32)cc1 + [H] | 3.856 |
| C-H | Nc1[c]cc(C2C3C=CC=CC32)cc1 + [H] | 4.900 |
| C-H | Nc1c[c]c(C2C3C=CC=CC32)cc1 + [H] | 4.886 |
| C-H | Nc1ccc([C]2C3C=CC=CC23)cc1 + [H] | 4.209 |
| C-H | Nc1ccc(C2[C]3C=CC=CC32)cc1 + [H] | 4.466 |
| C-H | Nc1ccc(C2C3[C]=CC=CC32)cc1 + [H] | 4.774 |
| C-H | Nc1ccc(C2C3C=[C]C=CC32)cc1 + [H] | 4.853 |

### O=C(O)C1C2C=CC=CC21

| bond | radicals formed | bond dissociation enthalpy (eV) |
| --- | --- | --- |
| C-O | O=[C]C1C2C=CC=CC12 + [OH] | 4.720 |
| C-C | O=[C]O + [CH]1C2C=CC=CC12 | 4.540 |
| O-H | [O]C(=O)C1C2C=CC=CC21 + [H] | 4.764 |
| C-H | O=C(O)[C]1C2C=CC=CC12 + [H] | 4.752 |
| C-H | O=C(O)C1[C]2C=CC=CC21 + [H] | 4.601 |
| C-H | O=C(O)C1C2[C]=CC=CC21 + [H] | 4.804 |
| C-H | O=C(O)C1C2C=[C]C=CC21 + [H] | 4.866 |

### O=CC1C2C=CC=CC12

| bond | radicals formed | bond dissociation enthalpy (eV) |
| --- | --- | --- |
| C-C | [CH]=O + [CH]1C2C=CC=CC12 | 4.170 |
| C-H | O=[C]C1C2C=CC=CC12 + [H] | 3.881 |
| C-H | O=C[C]1C2C=CC=CC12 + [H] | 4.625 |
| C-H | O=CC1[C]2C=CC=CC21 + [H] | 4.559 |
| C-H | O=CC1C2[C]=CC=CC21 + [H] | 4.806 |
| C-H | O=CC1C2C=[C]C=CC12 + [H] | 4.866 |